Calculated deprotonation enthalpies (isolated molecules, 298.15 K, ±0.5 kcal/mol)

**C=CC(S)OC(C)=N**

| ion formed | atom | deprotonation enthalpy (kcal/mol) |
| --- | --- | --- |
| C=CC([S-])OC(C)=N | S | 341.8 |

**O=C(O)c1cccc(OCO)c1**

| ion formed | atom | deprotonation enthalpy (kcal/mol) |
| --- | --- | --- |
| O=C([O-])c1cccc(OCO)c1 | O | 336.4 |

**NCCC(=O)ON=Cc1ccc(N)cc1**

| ion formed | atom | deprotonation enthalpy (kcal/mol) |
| --- | --- | --- |
| [NH-]c1ccc(C=NOC(=O)CCN)cc1 | N | 348.6 |
| NC[CH-]C(=O)ON=Cc1ccc(N)cc1 | C | 364.0 |
| [NH-]CCC(=O)ON=Cc1ccc(N)cc1 | N | 390.5 |

**C1CC2NCNC2CN1**

| ion formed | atom | deprotonation enthalpy (kcal/mol) |
| --- | --- | --- |
| C1CC2NC[N-]C2CN1 | N | 378.6 |
| C1CC2[N-]CNC2CN1 | N | 380.0 |
| C1CC2NCNC2C[N-]1 | N | 382.6 |

**CS(=O)(=O)c1ccnc(-c2ccccc2)n1**

| ion formed | atom | deprotonation enthalpy (kcal/mol) |
| --- | --- | --- |
| [CH2-]S(=O)(=O)c1ccnc(-c2ccccc2)n1 | C | 355.4 |

**CNC(=O)C(N)c1ccc(OC)cc1**

| ion formed | atom | deprotonation enthalpy (kcal/mol) |
| --- | --- | --- |
| C[N-]C(=O)C(N)c1ccc(OC)cc1 | N | 354.8 |
| CNC(=O)[C-](N)c1ccc(OC)cc1 | C | 361.5 |
| CNC(=O)C([NH-])c1ccc(OC)cc1 | N | 374.0 |

**CC(C)OC(=O)CBr**

| ion formed | atom | deprotonation enthalpy (kcal/mol) |
| --- | --- | --- |
| CC(C)OC(=O)[CH-]Br | C | 360.7 |

**CC(=O)Nc1ccc2cccc(CO)c2c1**

| ion formed | atom | deprotonation enthalpy (kcal/mol) |
| --- | --- | --- |
| CC(=O)[N-]c1ccc2cccc(CO)c2c1 | N | 341.4 |
| [CH2-]C(=O)Nc1ccc2cccc(CO)c2c1 | C | 362.1 |
| CC(=O)Nc1ccc2cccc(C[O-])c2c1 | O | 362.1 |

**ONc1ccnnn1**

| ion formed | atom | deprotonation enthalpy (kcal/mol) |
| --- | --- | --- |
| O[N-]c1ccnnn1 | N | 332.3 |
| [O-]Nc1ccnnn1 | O | 339.4 |